**Geometry (calculated, isolated molecules, Å, at the energy minimum)**

**CC(C)[C@]1(CC(=O)[C@H]2CCNC2)NCN[C@@H]2NCCCC[C@@H]21, C17H32N4O**

54
CC(C)[C@]1(CC(=O)[C@H]2CCNC2)NCN[C@@H]2NCCCC[C@@H]21
C 0.0677 -2.3519 -1.1279
H 3.7540 0.8133 -1.5715
C -2.2360 -3.2132 -0.3954
H 0.1046 -0.6653 1.9024
H -2.7494 3.7113 2.5981
C 1.4529 -0.2624 -0.4123
O 0.4465 2.9731 -0.6801
C -1.8295 3.9217 2.0508
H -1.0851 2.1176 3.0722
H 0.6485 -2.1958 -2.0323
H -1.4225 4.8571 2.4273
C -2.1799 2.6510 0.1714
C -1.0179 1.9343 0.8796
C 2.8530 1.0368 -2.1447
H -3.1257 2.1983 0.4759
H 2.5292 2.0472 -1.8994
N -2.1555 4.0360 0.6313
H -3.0517 -2.7164 1.5213
C 0.5119 0.4453 -2.7356
H 0.7942 0.4903 -3.7882
H 0.1589 1.4348 -2.4552
N -1.0268 -2.3824 1.6595
H 3.4580 -0.5815 -0.0966
H -2.4913 -1.3254 0.6328
C 1.3854 1.0718 0.4048
N 1.3153 -2.2956 1.6893
H -2.1037 2.6054 -0.9125
C -1.3749 -2.6639 -1.5241
H 2.0870 -0.9309 -2.3065
H -1.8391 -1.7525 -1.9147
H -1.3829 4.4898 0.1576
C -0.8504 2.7330 2.2056
C -2.2468 -2.3632 0.8742
H -0.7330 -3.3195 1.8897
H -1.2357 0.8893 1.0909
H 0.1745 3.0877 2.3223
C 0.2751 2.0524 0.0970
H -0.3162 -0.2555 -2.6520
H -1.3714 -3.3826 -2.3462
C 0.1167 -1.5696 1.2864
H -1.8865 -4.2143 -0.1231
H -3.2632 -3.3288 -0.7513
C 0.1797 -1.1327 -0.1987
H 3.1352 1.0239 -3.1975
N 2.5859 -1.0697 0.0645
H 1.3904 -3.1290 1.1143
H 3.3795 -2.0928 1.6803
C 2.4966 -1.4964 1.4575
H 1.3195 0.8371 1.4658
H 2.4710 -0.6635 2.1700
H -0.6796 -0.4883 -0.4025
H 2.3267 1.5961 0.2445
C 1.7305 0.0229 -1.9144
H 0.5061 -3.2344 -0.6548

Rotational constants (GHz): 0.353, 0.232, 0.194

**CC(C)[C@]1(CC[C@H](NO)n2ncc(NO)n2)CCC[C@H]2C[C@H]2C1, C16H29N5O2**

52
CC(C)[C@]1(CC[C@H](NO)n2ncc(NO)n2)CCC[C@H]2C[C@H]2C1
O 2.3347 2.2910 6.4461
H -1.7534 1.2707 3.2313
N 1.2379 -0.8900 4.0713
H -1.8376 -0.2799 -0.0200
C -0.6123 -0.9175 -3.9095
H 1.2598 -1.7819 -4.6971
N 0.1079 1.0444 4.0248
H 2.4930 -0.4293 5.7061
H -0.2146 1.1327 1.2068
C -0.4818 -0.6437 2.3463
C -0.7719 -0.4783 -0.1384
N 0.3017 -0.1677 3.4978
H -2.6755 1.4843 -1.4658
H -0.2529 -1.7080 2.2954
H 1.4094 -3.6011 -2.9930
H 2.6257 -1.8681 -1.9838
C -0.0369 0.0672 1.0786
H 1.5831 2.2319 -1.7380
O -2.3318 0.8232 2.5920
H -2.1468 -0.9368 3.4598
H -0.6741 -1.5693 -0.1310
C -0.4992 1.5526 -1.7255
H 0.3928 3.4875 -1.4363
C 1.1617 -0.3493 -1.7721
C -1.2353 -0.6921 -2.5538
H -1.5486 -1.6561 -2.1518
H -0.4620 -0.0332 -4.5162
N -1.9021 -0.5324 2.5615
C 1.6999 -0.1121 5.0573
H 1.4504 -2.2427 -0.7534
N 1.0252 2.1817 5.8959
C -1.8163 2.0743 -1.1500
C 0.4383 -1.9891 -4.0225
C 0.6432 2.4454 -1.2340
H 2.1666 2.2894 7.3913
C 1.5570 -1.8297 -1.7596
C 0.8038 -2.7242 -2.7573
H 1.4547 0.0769 -2.7346
H -2.1548 -0.1149 -2.6669
H 1.0407 -0.0797 0.9901
C 0.9847 1.0861 5.0261
H -1.5805 -2.8957 -4.1902
C -0.9096 -2.1892 -4.6605
H 1.7801 0.1555 -1.0285
H -1.9822 3.1004 -1.4788
H 0.8078 2.3540 -0.1611
C -0.3127 0.0152 -1.5220
H -0.1059 -3.1081 -2.2959
H -0.5410 1.6897 -2.8126
H -1.8035 2.0743 -0.0595
H 0.8621 3.0366 5.3782
H -0.9789 -2.1449 -5.7370

Rotational constants (GHz): 0.516, 0.114, 0.109

**CC(C)[C@]1(CC[C@H](NO)n2ncc(NO)n2)CCC[C@H]2C[C@@H]2C1, C16H29N5O2**

52
CC(C)[C@]1(CC[C@H](NO)n2ncc(NO)n2)CCC[C@H]2C[C@@H]2C1
H 0.2357 3.2038 1.7118
H 0.2265 0.8882 -3.5381
C -1.0686 1.8532 -2.1180
H 0.9164 -0.4938 -0.2102
H -1.2339 2.8359 -1.6929
N -1.2298 -2.8843 -0.0150
H 1.9639 1.1014 3.0884
H -0.5619 0.8096 3.4237
H -3.2491 1.5899 -1.9093
H -1.6633 1.9855 2.7100
H 2.0337 0.1124 0.9737
C -1.4060 -2.9734 -1.3303
H 1.8404 2.8095 3.4772
C -0.6473 1.8353 3.0676
C 0.2261 1.7504 -2.8688
N 2.1223 -2.7319 1.3982
H 0.5836 3.1424 -0.5003
H -3.3655 -2.7029 -1.2812
H 2.5068 -2.3257 0.5500
H -1.7027 0.4914 0.9857
H 0.7983 -0.8713 2.7841
H 2.0484 2.3777 0.0355
C 0.7088 -2.4877 1.4121
C -2.3468 1.0584 -2.1785
H 0.2524 -3.1654 2.1291
H -0.7623 -0.1428 -1.3618
N 0.7714 -2.7907 -1.0189
C 0.4033 -1.0383 1.7823
C 1.7842 2.0889 2.6612
H 2.8587 -4.3724 1.9766
C 1.3565 1.5953 -1.8165
H -3.0284 -3.2070 -3.7272
O -2.7517 -2.5015 -3.1381
H -0.5024 2.4899 3.9280
C -1.3064 0.7657 -1.1278
H 1.6176 0.5402 -1.7311
H 0.0870 -2.9481 -3.0095
C 0.4049 2.1611 2.0044
O 2.3259 -4.1410 1.2130
C -0.1641 -2.9175 -1.9665
H 2.2580 2.0866 -2.1884
N 0.0926 -2.8045 0.1092
N -2.6840 -3.1631 -1.8730
H 0.3949 2.6340 -3.4869
H 2.5982 2.3089 1.9731
H -1.7076 2.1532 0.4299
C 0.2898 1.3446 0.6796
C 1.0712 2.1686 -0.4032
H -0.6812 -0.9649 1.8392
C -1.2088 1.1868 0.3058
H -2.4744 0.2959 -2.9344
C 0.9688 -0.0363 0.7762

Rotational constants (GHz): 0.291, 0.238, 0.165

**CC(C)[C@]1(CC[C@H](NO)n2ncc(NO)n2)CCC[C@@H]2C[C@@H]2C1, C16H29N5O2**

52
CC(C)[C@]1(CC[C@H](NO)n2ncc(NO)n2)CCC[C@@H]2C[C@@H]2C1
H -1.5204 -0.2733 0.1518
H -2.0728 5.3503 -0.9036
C 0.4831 1.7082 -0.3799
H -0.5618 8.0008 0.1271
H -2.2055 -3.0382 1.2162
C -1.2189 4.7641 -0.6237
H 1.9135 1.3157 -2.8883
H 2.4021 2.2287 -0.5750
C 0.0023 5.1531 -0.0677
H -0.2286 -3.1940 -3.0119
N 0.4226 6.4124 0.3816
C -0.6841 -2.2133 -3.0453
N 0.7786 4.0833 0.0770
H -0.8302 -1.8123 -4.0370
C 0.2339 -1.4181 0.6442
C -1.2705 -1.1265 0.7851
H 2.5197 -2.9907 0.4234
C -2.2438 -2.2620 0.4496
C -2.0221 -2.9085 -0.9212
H 0.1033 -3.5312 0.9324
H 2.2924 -3.9863 1.8579
O -0.1085 7.4163 -0.4843
H 0.7897 -2.7556 -0.9678
C 0.6034 -2.7043 1.4462
H -1.4685 -0.8001 1.8094
H -0.9557 -2.5781 2.9837
H -2.9048 -3.4865 -1.2021
H -3.2531 -1.8454 0.4908
C 0.1187 -2.7241 2.8958
H 2.0730 -0.3093 0.8761
O 1.6465 2.0713 -2.3599
H 1.0976 -0.3795 2.3218
N -1.1752 3.4420 -0.8171
H 1.2250 1.8596 1.6012
H 0.3578 -3.6902 3.3420
C 1.0476 -0.2413 1.2398
C 0.6315 -1.6822 -0.8496
H -0.2978 -0.2193 -2.2390
H 1.4299 6.4753 0.2980
N 0.0168 3.0942 -0.3821
C 0.5557 1.1944 1.0492
H 1.5987 -1.2173 -1.0474
H -0.2618 1.1798 -0.9633
H 2.6536 -2.2755 2.0291
C 2.1038 -3.0016 1.4298
N 1.7658 1.5728 -1.0209
H -2.5198 -1.2492 -2.2810
H -1.2010 -3.6244 -0.8604
C -1.7008 -1.8938 -1.9865
C -0.3395 -1.2544 -1.9311
H -0.4344 1.3273 1.4863
H 0.6131 -1.9633 3.5004

Rotational constants (GHz): 0.462, 0.131, 0.122

**CC(C)[C@]1(CCO)CC[C@]1(N)NNCN, C10H24N4O**

39
CC(C)[C@]1(CCO)CC[C@]1(N)NNCN
H 1.5949 -2.6358 -2.3679
N 2.4150 3.9291 -0.1372
C -0.4496 -0.9106 -0.1427
H -0.8715 2.2779 -0.9971
H 2.9561 3.3855 0.5212
H 0.5514 3.5349 0.6730
H 0.8672 -0.4064 -1.7181
H 2.1689 -1.9929 0.5455
H -2.7399 1.0880 -0.8235
O -2.0503 -0.9258 2.8063
H -2.8446 0.0861 0.6461
H 0.5601 3.9692 -1.0365
H -2.6445 -2.1141 1.2277
C -2.2449 0.3180 -0.2307
H 2.9033 3.9197 -1.0217
H -0.1655 -2.5876 -2.3171
H 2.9752 -1.1911 -0.7943
C -0.7863 0.6067 0.1588
H -0.2499 -2.8298 0.7401
H 0.4308 1.2115 1.6576
N -0.2442 1.4880 -0.8747
H -2.3777 -1.8376 -0.8928
H -1.0293 1.9411 1.6729
H 0.2912 -1.5421 1.7907
H -1.7038 -2.8943 2.4854
N 1.0712 1.9590 -0.5720
H 0.7413 -3.3721 -1.0226
H 2.1753 -0.2251 0.4433
H -1.5024 -0.1698 2.5326
C -1.7894 -1.9775 1.8987
C 2.1060 -1.1446 -0.1365
C -1.7616 -0.9442 -0.9707
N -0.5623 1.0529 1.5239
H 1.6276 1.8149 -1.4079
H -1.5618 -0.7324 -2.0197
C -0.5000 -1.8263 1.0935
C 0.7348 -2.5232 -1.7070
C 1.0875 3.3935 -0.2655
C 0.8217 -1.1925 -0.9612

Rotational constants (GHz): 0.775, 0.427, 0.352